Calculated conformers (isolated molecules, atoms numbered as in the SMILES, hydrogens last, from a machine-learned potential, ±0.4 kJ/mol)

CS(=O)(=O)[C@H]1NC(=O)[C@H]1CCO

conformer	shape	energy above the lowest (kJ/mol)
1	C1-S2-C5-N6 153°; C7-C9-C10-C11 -178°; C9-C10-C11-O12 -63°; C10-C11-O12-H23 -52°; hydrogen bond O12-H···O3 2.09 Å	0.00
2	C1-S2-C5-N6 74°; C7-C9-C10-C11 -71°; C9-C10-C11-O12 76°; C10-C11-O12-H23 -56°; hydrogen bond O12-H···O8 1.97 Å	2.57
3	C1-S2-C5-N6 174°; C7-C9-C10-C11 -158°; C9-C10-C11-O12 -60°; C10-C11-O12-H23 178°	3.32
4	C1-S2-C5-N6 -176°; C7-C9-C10-C11 -44°; C9-C10-C11-O12 -45°; C10-C11-O12-H23 88°; hydrogen bond O12-H···O8 2.13 Å	3.96
5	C1-S2-C5-N6 -179°; C7-C9-C10-C11 -73°; C9-C10-C11-O12 -64°; C10-C11-O12-H23 170°	5.95

COC(=O)N(N)c1ccc(C#N)nc1

conformer	shape	energy above the lowest (kJ/mol)
1	C1-O2-C3-O4 0°; O2-C3-N5-N6 0°; C3-N5-N6-H18 59°; C3-N5-C7-C8 0°	0.00
2	C1-O2-C3-O4 0°; O2-C3-N5-N6 -171°; C3-N5-N6-H18 -80°; C3-N5-C7-C8 -135°	0.33
3	C1-O2-C3-O4 -1°; O2-C3-N5-N6 -173°; C3-N5-N6-H18 39°; C3-N5-C7-C8 45°	1.51
4	C1-O2-C3-O4 0°; O2-C3-N5-N6 0°; C3-N5-N6-H18 -59°; C3-N5-C7-C8 -179°	2.06

CNc1nc(S(=O)(=O)c2cccnc2)cnc1C(C)=O

conformer	shape	energy above the lowest (kJ/mol)
1	C1-N2-C3-N4 0°; N4-C5-S6-O7 59°; C5-S6-C9-C10 -94°; N16-C17-C18-C19 0°; hydrogen bond N2-H···O20 1.90 Å	0.00
2	C1-N2-C3-N4 0°; N4-C5-S6-O7 173°; C5-S6-C9-C10 -88°; N16-C17-C18-C19 0°; hydrogen bond N2-H···O20 1.90 Å	0.88

CSc1cnc(S)nc1

conformer	shape	energy above the lowest (kJ/mol)
1	C1-S2-C3-C4 1°; N5-C6-S7-H14 180°	0.00
2	C1-S2-C3-C4 43°; N5-C6-S7-H14 0°	1.85

CCc1ccc(C2CC2)s1

conformer	shape	energy above the lowest (kJ/mol)
1	C1-C2-C3-C4 -113°; C5-C6-C7-C8 -100°	0.00
2	C1-C2-C3-C4 -113°; C5-C6-C7-C8 32°	0.03

CCCC(=O)/N=C/CCO

conformer	shape	energy above the lowest (kJ/mol)
1	C1-C2-C3-C4 -70°; C2-C3-C4-O5 -12°; C3-C4-N6-C7 -138°; N6-C7-C8-C9 6°; C7-C8-C9-O10 -64°; hydrogen bond O10-H···N6 2.17 Å	0.00
2	C1-C2-C3-C4 -179°; C2-C3-C4-O5 5°; C3-C4-N6-C7 141°; N6-C7-C8-C9 -6°; C7-C8-C9-O10 63°; hydrogen bond O10-H···N6 2.17 Å	0.34
3	C1-C2-C3-C4 61°; C2-C3-C4-O5 -126°; C3-C4-N6-C7 -135°; N6-C7-C8-C9 6°; C7-C8-C9-O10 -63°; hydrogen bond O10-H···N6 2.16 Å	1.10
4	C1-C2-C3-C4 -179°; C2-C3-C4-O5 -94°; C3-C4-N6-C7 141°; N6-C7-C8-C9 -7°; C7-C8-C9-O10 64°; hydrogen bond O10-H···N6 2.17 Å	2.99